Calculated tautomeric equilibria (isolated molecules, 298.15 K, ±0.3 kcal/mol)

tautomer A: tautomer B; ΔH (A to B) (kcal/mol); ΔG (A to B) (kcal/mol)
- COCCC=S: COCC=CS; -0.4; 0.1